Geometry, computed (isolated molecules, Å, at the energy minimum)

C[Si](C)(C)[C@]1(B(O)O)COCC[C@H]1Br, C8H18BBrO3Si

32
C[Si](C)(C)[C@]1(B(O)O)COCC[C@H]1Br C8H18BBrO3Si
C -2.25 -1.74 0.33
Si -1.20 -0.64 -0.75
C -0.41 -1.64 -2.12
C -2.29 0.68 -1.49
C 0.18 0.22 0.28
B -0.45 0.59 1.69
O -1.32 1.64 1.70
O -0.27 -0.08 2.86
C 0.55 1.54 -0.44
O 1.58 2.25 0.23
C 2.78 1.52 0.24
C 2.62 0.18 0.96
C 1.48 -0.58 0.30
Br 1.32 -2.35 1.18
H -2.69 -1.18 1.16
H -3.07 -2.15 -0.26
H -1.68 -2.57 0.75
H 0.22 -1.02 -2.76
H 0.19 -2.46 -1.73
H -1.20 -2.06 -2.75
H -3.14 0.20 -1.99
H -1.77 1.28 -2.24
H -2.68 1.34 -0.73
H -1.69 1.77 2.58
H 0.28 -0.87 2.77
H -0.30 2.20 -0.48
H 0.88 1.33 -1.47
H 3.12 1.34 -0.79
H 3.52 2.14 0.74
H 2.38 0.37 2.01
H 3.55 -0.39 0.91
H 1.77 -0.86 -0.71

Rotational constants (GHz): 0.518, 0.455, 0.360

C[Si](C)(C)[C@]1(B(O)O)COCC[C@@H]1Br, C8H18BBrO3Si

32
C[Si](C)(C)[C@]1(B(O)O)COCC[C@@H]1Br C8H18BBrO3Si
C -1.74 2.25 -0.20
Si -1.55 0.40 -0.01
C -2.40 -0.51 -1.41
C -2.34 -0.06 1.62
C 0.29 -0.11 0.08
B 0.34 -1.49 0.88
O -0.43 -2.52 0.44
O 1.14 -1.70 1.96
C 1.10 0.96 0.80
O 2.45 0.55 1.02
C 3.12 0.37 -0.22
C 2.44 -0.69 -1.08
C 0.96 -0.41 -1.27
Br 0.80 1.10 -2.56
H -1.30 2.62 -1.13
H -1.27 2.78 0.63
H -2.80 2.50 -0.19
H -2.00 -0.21 -2.38
H -2.28 -1.58 -1.29
H -3.47 -0.28 -1.41
H -3.36 0.33 1.66
H -1.80 0.37 2.47
H -2.39 -1.14 1.77
H -0.29 -3.32 0.96
H 1.79 -0.99 2.04
H 1.10 1.89 0.23
H 0.69 1.17 1.79
H 4.14 0.07 0.02
H 3.15 1.32 -0.76
H 2.95 -0.77 -2.05
H 2.53 -1.66 -0.59
H 0.46 -1.22 -1.79

Rotational constants (GHz): 0.554, 0.462, 0.335

C#Cc1ccc(Cl)cc1, C8H5Cl

14
C#Cc1ccc(Cl)cc1 C8H5Cl
C -2.85 0.83 -1.67
C -1.84 0.54 -1.08
C -0.64 0.19 -0.38
C -0.66 0.03 1.01
C 0.50 -0.31 1.70
C 1.68 -0.49 0.99
Cl 3.13 -0.91 1.84
C 1.72 -0.34 -0.39
C 0.56 -0.00 -1.07
H -3.73 1.09 -2.19
H -1.58 0.17 1.55
H 0.49 -0.43 2.77
H 2.65 -0.49 -0.92
H 0.57 0.12 -2.14

Rotational constants (GHz): 5.712, 0.695, 0.619

CC(=O)C[C@H](C#N)[C@H]1CO1, C7H9NO2

19
CC(=O)C[C@H](C#N)[C@H]1CO1 C7H9NO2
C -1.83 -1.21 -2.29
C -1.38 -0.96 -0.88
O -1.97 -1.40 0.08
C -0.12 -0.13 -0.71
C 0.11 0.30 0.73
C -0.89 1.31 1.14
N -1.63 2.14 1.43
C 1.50 0.87 0.91
C 2.29 0.57 2.09
O 2.53 -0.10 0.84
H -2.19 -0.28 -2.72
H -2.62 -1.95 -2.31
H -0.99 -1.55 -2.91
H 0.73 -0.75 -1.03
H -0.15 0.73 -1.38
H -0.01 -0.57 1.38
H 1.70 1.79 0.37
H 3.07 1.25 2.41
H 1.86 -0.06 2.86

Rotational constants (GHz): 1.987, 0.859, 0.682

CC(=O)C[C@H](C#N)[C@@H]1CO1, C7H9NO2

19
CC(=O)C[C@H](C#N)[C@@H]1CO1 C7H9NO2
C 0.01 0.79 -2.93
C -0.00 1.01 -1.44
O -0.58 1.95 -0.93
C 0.76 -0.00 -0.61
C 0.53 0.19 0.89
C 1.52 -0.60 1.64
N 2.30 -1.22 2.23
C -0.88 -0.20 1.27
C -1.21 -1.02 2.43
O -1.21 -1.58 1.10
H -0.52 1.60 -3.42
H 1.04 0.75 -3.29
H -0.45 -0.16 -3.16
H 0.46 -1.01 -0.90
H 1.82 0.10 -0.85
H 0.67 1.24 1.14
H -1.63 0.49 0.89
H -2.20 -0.93 2.87
H -0.42 -1.38 3.07

Rotational constants (GHz): 2.124, 0.878, 0.730

Brc1cnccc1C#Cn1cnc2c1CCS2, C12H8BrN3S

25
Brc1cnccc1C#Cn1cnc2c1CCS2 C12H8BrN3S
Br 1.25 -0.96 -2.51
C 2.63 -0.97 -1.23
C 3.90 -1.38 -1.61
N 4.94 -1.42 -0.77
C 4.71 -1.04 0.49
C 3.48 -0.62 0.96
C 2.39 -0.58 0.09
C 1.10 -0.15 0.52
C 0.01 0.20 0.88
N -1.24 0.58 1.21
C -1.68 1.00 2.46
N -2.95 1.31 2.46
C -3.35 1.09 1.16
C -2.34 0.66 0.37
C -2.67 0.23 -1.01
C -4.02 0.93 -1.25
S -4.91 1.14 0.36
H 4.09 -1.68 -2.63
H 5.56 -1.07 1.16
H 3.35 -0.33 2.00
H -1.01 1.06 3.29
H -1.94 0.54 -1.76
H -2.77 -0.86 -1.06
H -3.85 1.93 -1.65
H -4.67 0.38 -1.92

Rotational constants (GHz): 0.727, 0.161, 0.132